**Vibrations (calculated, gas phase, harmonic)**

CP(C)[C@@H]1CCC[C@H](Br)C1, C8H16BrP

Frequencies (harmonic, cm-1): 42, 91, 107, 132, 187, 200, 208, 237, 256, 266, 293, 322, 336, 427, 449, 484, 683, 702, 727, 765, 825, 846, 862, 870, 878, 910, 935, 955, 965, 994, 1055, 1093, 1113, 1130, 1152, 1161, 1236, 1243, 1293, 1298, 1312, 1325, 1330, 1351, 1370, 1380, 1382, 1390, 1465, 1472, 1476, 1486, 1486, 1490, 1494, 1507, 2982, 3020, 3023, 3024, 3028, 3034, 3040, 3080, 3083, 3084, 3098, 3107, 3111, 3112, 3131, 3131
Zero-point energy: 142.3 kcal/mol
Entropy at 298.15 K (vibrations below 60 cm^-1 counted as 60): 458.6 J/(mol K)
Rotational constants (GHz): 1.488, 0.369, 0.308

FC(F)c1c(CSc2nnsn2)cnc2ccnnc12, C10H6F2N6S2

Frequencies (harmonic, cm-1): 19, 35, 58, 61, 67, 102, 115, 158, 186, 194, 217, 264, 274, 327, 371, 401, 432, 457, 465, 472, 534, 542, 558, 570, 621, 654, 678, 689, 716, 743, 751, 817, 821, 839, 870, 871, 875, 897, 978, 986, 990, 1000, 1051, 1076, 1085, 1126, 1154, 1163, 1185, 1211, 1258, 1279, 1286, 1298, 1329, 1379, 1401, 1414, 1416, 1429, 1467, 1478, 1527, 1605, 1623, 1647, 3104, 3167, 3175, 3177, 3206, 3221
Zero-point energy: 103.8 kcal/mol
Entropy at 298.15 K (vibrations below 60 cm^-1 counted as 60): 550.8 J/(mol K)
Rotational constants (GHz): 0.528, 0.171, 0.140

OCC[C@H]1CC[C@@H]([SiH3])CC1, C8H18OSi

Frequencies (harmonic, cm-1): 32, 62, 132, 137, 172, 194, 204, 258, 290, 315, 358, 394, 412, 447, 537, 599, 611, 638, 753, 778, 796, 869, 889, 910, 925, 942, 946, 963, 965, 1009, 1022, 1038, 1066, 1093, 1104, 1108, 1122, 1177, 1184, 1202, 1227, 1257, 1285, 1309, 1315, 1315, 1340, 1364, 1374, 1384, 1389, 1397, 1419, 1454, 1478, 1487, 1495, 1497, 1505, 1535, 2231, 2238, 2240, 2988, 3008, 3011, 3016, 3017, 3023, 3031, 3048, 3060, 3061, 3062, 3068, 3076, 3084, 3861
Zero-point energy: 155.3 kcal/mol
Entropy at 298.15 K (vibrations below 60 cm^-1 counted as 60): 443.4 J/(mol K)
Rotational constants (GHz): 2.429, 0.532, 0.504

CN(C)/C=C/[C@@H]1C[C@H]1C(N)=O, C8H14N2O

Frequencies (harmonic, cm-1): 40, 53, 81, 104, 156, 186, 197, 216, 238, 246, 296, 338, 381, 427, 477, 508, 546, 593, 623, 755, 800, 811, 864, 899, 906, 943, 974, 1034, 1074, 1081, 1084, 1095, 1115, 1127, 1133, 1158, 1176, 1235, 1248, 1276, 1332, 1368, 1379, 1394, 1447, 1451, 1473, 1492, 1498, 1499, 1515, 1528, 1626, 1709, 1755, 2972, 2979, 3084, 3085, 3129, 3132, 3151, 3153, 3166, 3175, 3176, 3249, 3610, 3750
Zero-point energy: 135.5 kcal/mol
Entropy at 298.15 K (vibrations below 60 cm^-1 counted as 60): 461.1 J/(mol K)
Rotational constants (GHz): 3.210, 0.402, 0.381

CSC[C@@H]([SiH3])C#N, C4H9NSSi

Frequencies (harmonic, cm-1): 59, 98, 124, 135, 183, 207, 226, 273, 350, 449, 500, 566, 650, 715, 726, 795, 882, 936, 946, 970, 974, 979, 1010, 1056, 1128, 1236, 1282, 1330, 1361, 1470, 1479, 1491, 2266, 2275, 2277, 2282, 3041, 3051, 3053, 3113, 3127, 3148
Zero-point energy: 74.6 kcal/mol
Entropy at 298.15 K (vibrations below 60 cm^-1 counted as 60): 405.0 J/(mol K)
Rotational constants (GHz): 2.709, 1.084, 0.901